Calculated positions (Å) and forces (eV/Å, ±0.009), distorted molecules. Atoms in the order of the SMILES, hydrogens last

# CC(=O)OC/C=C\C(C)(C)C

Energy above the relaxed shape: 0.344 eV

{"atoms": ["C", "C", "O", "O", "C", "C", "C", "C", "C", "C", "C", "H", "H", "H", "H", "H", "H", "H", "H", "H", "H", "H", "H", "H", "H", "H", "H"],
 "positions": [[-0.761, 0.489, 4.537], [0.126, 0.603, 3.325], [1.331, 0.501, 3.331], [-0.577, 0.824, 2.214], [0.255, 0.907, 0.99], [-0.703, 1.257, -0.11], [-0.791, 0.695, -1.315], [0.096, -0.461, -1.876], [-0.281, -0.68, -3.309], [1.579, -0.104, -1.836], [-0.17, -1.77, -1.085], [-1.431, 1.334, 4.589], [-0.155, 0.453, 5.44], [-1.418, -0.403, 4.415], [0.843, 0.019, 0.896], [0.926, 1.777, 1.171], [-1.414, 2.033, 0.082], [-1.496, 1.018, -1.97], [0.274, -1.492, -3.782], [-0.169, 0.204, -3.891], [-1.367, -0.973, -3.399], [1.961, 0.012, -0.85], [2.148, -0.891, -2.316], [1.798, 0.847, -2.384], [0.123, -1.674, -0.055], [0.412, -2.608, -1.522], [-1.199, -2.028, -1.138]],
 "forces": [[-0.315, -0.566, -0.255], [0.357, -0.056, 0.331], [-0.137, -0.024, 0.121], [0.181, -0.201, -0.862], [-0.775, 2.008, 0.921], [0.219, -0.753, -0.226], [2.87, -2.069, 1.314], [-0.321, 0.317, 1.064], [-1.752, -1.181, -0.494], [0.001, 0.761, -0.979], [1.251, 0.194, -0.803], [-0.133, 0.311, -0.045], [-0.111, -0.226, -0.177], [0.622, 0.505, 0.253], [0.087, -0.419, -0.166], [-0.156, -0.7, -0.208], [-0.138, 0.43, 0.469], [-2.035, 1.093, -1.727], [0.17, 0.102, 0.135], [0.255, 0.771, -0.51], [0.914, 0.273, 0.159], [0.251, 0.084, 0.839], [0.166, -0.197, -0.126], [-0.305, -0.725, 0.373], [0.038, 0.005, 0.42], [-0.243, 0.471, 0.165], [-0.96, -0.207, 0.017]]}

# CC(=O)OCN(C)C(=O)CO

Energy above the relaxed shape: 0.160 eV

{"atoms": ["C", "C", "O", "O", "C", "N", "C", "C", "O", "C", "O", "H", "H", "H", "H", "H", "H", "H", "H", "H", "H", "H"],
 "positions": [[2.244, 2.038, -1.807], [0.839, 1.672, -1.439], [-0.054, 1.448, -2.215], [0.696, 1.608, -0.1], [-0.616, 1.264, 0.378], [-0.844, -0.146, 0.411], [-1.409, -0.826, -0.748], [-0.359, -0.837, 1.481], [0.196, -0.297, 2.425], [-0.537, -2.347, 1.488], [0.065, -2.884, 2.627], [2.975, 1.143, -1.495], [2.554, 2.923, -1.258], [2.304, 2.209, -2.876], [-0.639, 1.649, 1.39], [-1.359, 1.732, -0.259], [-1.987, -0.107, -1.319], [-2.067, -1.628, -0.428], [-0.637, -1.23, -1.402], [-1.606, -2.581, 1.47], [-0.092, -2.769, 0.583], [0.398, -2.12, 3.119]],
 "forces": [[1.437, -1.779, 0.624], [0.136, -0.091, 0.103], [-0.05, 0.008, -0.068], [-0.014, 0.014, -0.003], [0.015, 0.013, 0.022], [0.005, -0.038, 0.017], [0.004, 0.027, -0.004], [-0.002, 0.004, -0.034], [0.005, 0.009, 0.011], [-0.019, 0.016, 0.002], [0.011, -0.002, 0.022], [-1.634, 1.989, -0.689], [0.066, -0.068, 0.031], [0.058, -0.073, 0.0], [0.001, -0.009, -0.015], [-0.013, 0.008, -0.005], [0.002, -0.002, -0.003], [-0.01, -0.013, 0.005], [-0.001, 0.0, 0.002], [0.009, -0.003, -0.002], [0.004, -0.005, -0.005], [-0.01, -0.01, -0.01]]}